Geometry (calculated, gas phase, Å, at the energy minimum)

**c1ccc2c(c1)CCC[C@@H]2SCc1ccsc1, C15H16S2**

33
c1ccc2c(c1)CCC[C@@H]2SCc1ccsc1 C15H16S2
C -1.6655 -3.2222 -0.6942
H 1.6242 3.4320 2.6358
C 0.1292 -0.0871 2.2429
H 1.0120 3.8584 0.2663
H 0.1211 -2.2341 -3.3584
C 0.9528 1.6714 3.6526
C 1.2621 2.8197 0.0456
H -3.0648 -1.0380 -1.9604
C 0.5677 2.3562 -1.2264
H 0.2156 -0.2151 4.3800
C 1.2042 2.4397 2.5270
H 0.3489 -0.9471 -0.2669
C -0.9081 -4.3544 -0.7596
C 0.7442 0.8541 -1.3864
H -1.6165 -0.4369 -2.7564
S 0.2138 -4.2938 -2.0519
C 0.3828 0.6829 1.1035
H 1.1750 2.0622 4.6356
H -2.4232 -3.0480 0.0547
C -1.9828 -0.9423 -1.8639
C -0.3278 -2.7383 -2.5182
H 0.3623 0.5106 -2.3486
H -0.9506 -5.2197 -0.1204
C 0.0555 0.1044 -0.2524
H 1.8104 0.6064 -1.3608
H 0.9739 2.8856 -2.0884
C -1.3368 -2.2812 -1.7157
H -0.4987 2.5839 -1.1747
H 2.3454 2.7884 -0.1073
C 0.9269 1.9625 1.2423
H -0.3011 -1.0730 2.1184
S -1.7650 0.1176 -0.4036
C 0.4129 0.3949 3.5099

Rotational constants (GHz): 0.712, 0.229, 0.205

**c1ccc2c(c1)CCCCC2, C11H14**

25
c1ccc2c(c1)CCCCC2 C11H14
H -0.6475 2.3087 -1.1072
H 2.2155 1.7229 1.9839
H 0.8519 1.4620 -1.4262
H 1.9510 -0.6181 -0.8538
C 1.8518 1.2743 1.0572
H -3.8986 -0.9382 -1.1572
H -2.5934 1.1542 -1.2263
C -0.7390 0.2372 -0.6826
C 1.7400 -0.2333 1.2529
C -2.8419 -0.9538 -0.9302
C -0.1011 -0.9677 -0.3501
H 2.6167 1.4704 0.2987
H 2.7037 -0.6017 1.6107
H -0.3550 -3.0718 -0.0619
H 1.6567 -2.0528 0.1065
H -2.7695 -3.0700 -0.5690
H 1.0085 -0.4549 2.0344
C -2.2108 -2.1454 -0.6024
C 0.0186 1.5371 -0.7199
H 0.7672 3.0536 0.5991
C -0.8498 -2.1428 -0.3160
H -0.2043 1.8337 1.4016
C 1.3657 -1.0089 -0.0150
C 0.5668 1.9811 0.6409
C -2.1032 0.2241 -0.9681

Rotational constants (GHz): 2.140, 0.907, 0.690

**c1ccc2c(c1)CCCC[C@@H]2CNc1ccc2nccnc2c1, C20H21N3**

44
c1ccc2c(c1)CCCC[C@@H]2CNc1ccc2nccnc2c1 C20H21N3
H -0.2151 -2.2182 0.1090
C -0.3277 -1.3835 0.8098
C 0.7220 -0.3534 0.4199
C 2.4595 1.5649 -0.8239
H 0.6882 0.5070 1.1032
C -0.4875 -3.3580 2.4409
H 1.7065 -0.8097 0.5417
H 0.1025 1.2229 -3.2392
C -2.5747 -3.2670 0.9413
C 2.8735 3.1104 -2.6850
H -2.1684 -4.6682 2.5161
H -3.5277 -3.7832 0.8237
C -1.9857 -3.6109 2.3147
H -0.1593 -3.6817 3.4306
H -2.5245 -3.0467 3.0805
N 4.3393 3.0374 -0.7649
H -3.5528 2.0048 0.4667
H 1.0406 -1.8707 2.3995
H -1.2421 1.2120 0.5878
N 0.5718 0.0540 -0.9599
C -4.4044 0.0362 0.5718
C -0.0370 -1.9170 2.2233
H -5.4284 0.3773 0.5163
H -1.9133 -3.6536 0.1602
C -1.7526 -0.8753 0.7035
C -3.3570 0.9445 0.5421
C 4.6542 4.5079 -2.6300
H -4.9396 -2.0342 0.7162
C 3.2388 2.5791 -1.4232
H 0.0352 -3.9939 1.7194
C -2.0441 0.4867 0.6088
C -4.1254 -1.3216 0.6806
H 5.2501 5.2862 -3.0892
H 5.9006 4.3601 -0.8648
H 2.7765 1.1949 0.1394
C 5.0209 3.9824 -1.3714
C -2.8160 -1.7929 0.7509
H -0.3747 0.0324 -1.3036
C 1.3431 1.0768 -1.4710
C 1.7170 2.6018 -3.3295
C 0.9799 1.6173 -2.7421
H 1.4470 3.0149 -4.2909
N 3.5964 4.0856 -3.2875
H -0.5058 -1.2576 2.9582

Rotational constants (GHz): 0.630, 0.111, 0.101

**c1ccc2c(c1)CCCC[C@@H]2/N=N/c1cnoc1Cc1cnn[nH]1, C17H18N6O**

42
c1ccc2c(c1)CCCC[C@@H]2/N=N/c1cnoc1Cc1cnn[nH]1 C17H18N6O
H -1.0928 -1.4352 4.6317
N -0.8375 2.6542 0.6338
H -1.8776 -1.0117 -1.1910
H -3.9117 2.0075 1.8203
H -1.4382 -1.9893 -3.3280
C -1.6161 -0.6364 4.1337
C -0.8382 -1.0175 -1.5281
C -1.5834 -0.2857 2.7578
N -0.8878 -1.0137 1.7782
H 5.0809 0.5891 -1.1160
H -2.9328 4.7087 1.8964
N -0.2261 3.8341 0.4699
N -2.3790 0.1652 4.8213
H -0.4065 1.7840 0.3564
H 0.6568 -3.0225 -3.9552
H 0.0464 -2.2130 0.0498
H -3.0322 1.0028 0.6654
C 3.2740 0.8560 0.0119
H -0.9088 -3.0874 -2.0716
C -2.1382 4.1448 1.4429
H 1.3860 0.8639 0.9965
H 3.6406 1.6992 0.5792
C 1.4692 -0.6886 -0.4923
N -1.0167 4.7471 0.9590
N -0.5989 -0.3569 0.7569
C 2.2892 -1.3354 -1.4315
H 0.9152 -1.3008 -3.7418
C 1.9832 0.3865 0.2328
H 2.6749 -2.9257 -2.7669
C 0.0473 -1.1692 -0.2808
C 4.0765 0.2357 -0.9323
C -2.4233 0.7904 2.6696
C -2.0353 2.7922 1.2390
O -2.9054 1.0653 3.8871
C -0.6815 -2.1323 -2.5546
C -2.9262 1.6336 1.5487
H -0.6423 -0.0443 -1.9849
C 0.6893 -2.2273 -3.2083
C 1.8190 -2.5289 -2.2210
H 4.2134 -1.3582 -2.3579
H 1.4919 -3.3225 -1.5412
C 3.5824 -0.8578 -1.6346

Rotational constants (GHz): 0.356, 0.158, 0.139

**c1ccc2c(c1)CCCCCO2, C11H14O**

26
c1ccc2c(c1)CCCCCO2 C11H14O
H 0.6727 1.6292 -0.4945
H 0.0599 -0.8339 -3.1357
C -1.7281 0.4435 2.6026
H -1.3950 -1.8033 -1.5860
C 0.0530 -0.3346 -2.1642
H 2.1426 -0.6720 -1.7780
H 0.3672 0.3526 3.1108
C -2.2870 -0.4168 0.4259
C 2.0977 0.4207 0.5695
H 2.3504 1.8962 -0.9102
C -0.9486 -0.7071 0.1619
C -0.5218 -1.3231 -1.1421
C 1.4673 0.1802 -1.8956
H 1.7934 0.7099 -2.7923
C -0.0116 -0.4098 1.1516
O 1.3083 -0.7172 0.9165
H 0.2164 -2.1034 -0.9505
H -0.6263 0.5175 -2.2583
H 3.1018 0.0246 0.4235
C -2.6798 0.1573 1.6299
H -2.0259 0.8780 3.5463
H 2.1200 1.1231 1.4084
H -3.7235 0.3697 1.8122
H -3.0310 -0.6529 -0.3248
C -0.3896 0.1551 2.3637
C 1.6173 1.1168 -0.6904

Rotational constants (GHz): 1.599, 0.842, 0.639

**c1ccc2c(c1)CCCCNC2, C11H15N**

27
c1ccc2c(c1)CCCCNC2 C11H15N
H -2.3109 -1.7514 -1.0446
H -0.1699 0.1667 -2.4714
H 0.7312 2.6325 -0.8984
H 1.4587 2.0261 -2.3633
H -1.7814 -3.7264 0.3308
C 0.1046 -1.4132 1.9210
C -0.1814 -0.2894 1.1448
H -0.8679 1.7651 -2.6270
H -0.2287 -3.5073 2.2562
C 1.8468 0.8118 -0.6409
C -1.0613 -0.4082 0.0602
H -1.5964 1.6549 -0.2266
C -1.4176 0.7601 -0.8260
H -2.3645 0.5263 -1.3150
C -0.3913 1.0839 -1.9185
C 0.9236 1.7176 -1.4640
C 0.5325 1.0052 1.4392
C -1.6240 -1.6577 -0.2126
H 2.4956 0.5370 1.2544
H 2.8765 0.9434 -0.9720
H 1.5788 -0.2360 -0.8326
H 0.7793 -1.3095 2.7627
C -0.4592 -2.6502 1.6392
N 1.8358 1.1429 0.7830
H -0.0849 1.8538 1.1482
C -1.3287 -2.7724 0.5614
H 0.7046 1.0943 2.5117

Rotational constants (GHz): 1.547, 0.829, 0.628